# Electron affinities of radicals (computed, isolated molecules, 298.15 K, machine-learned potential, ±0.6 kcal/mol)

radical: anion | electron affinity (kcal/mol)
[CH2]S(=O)(=O)CCc1cccc(C(F)(F)F)c1: [CH2-]S(=O)(=O)CCc1cccc(C(F)(F)F)c1 | 57.2
CS(=O)(=O)[CH]Cc1cccc(C(F)(F)F)c1: CS(=O)(=O)[CH-]Cc1cccc(C(F)(F)F)c1 | 53.7
[CH2]S(=O)(=O)CC1CCO1: [CH2-]S(=O)(=O)CC1CCO1 | 53.9
CS(=O)(=O)[CH]C1CCO1: CS(=O)(=O)[CH-]C1CCO1 | 56.2
CCc1cccnc1[CH]C#N: CCc1cccnc1[CH-]C#N | 51.2
Cc1ccc(C#N)c(CSC2=CC=C(C(F)(F)F)[N]2)c1NO: Cc1ccc(C#N)c(CSc2ccc(C(F)(F)F)[n-]2)c1NO | 77.7
Cc1ccc(C#N)c(CSc2ccc(C(F)(F)F)[nH]2)c1[N]O: Cc1ccc(C#N)c(CSc2ccc(C(F)(F)F)[nH]2)c1[N-]O | 57.4
Cc1ccc(C#N)c(CSc2ccc(C(F)(F)F)[nH]2)c1N[O]: Cc1ccc(C#N)c(CSc2ccc(C(F)(F)F)[nH]2)c1N[O-] | 45.7